Proton affinities, calculated (isolated molecules, 298.15 K, ±0.4 kcal/mol)

**[SiH3]CS**

ion formed: atom | proton affinity (kcal/mol)
- [SiH3]C[SH2+]: S | 187.8

**C#CCCS(N)(=O)=O**

- C#CCCS(N)(=O)=[OH+]: O | 192.7

**C#CCS(N)(=O)=O**

- C#CCS(N)(=O)=[OH+]: O | 188.2

**C=CCCS(N)(=O)=O**

- C=CCCS(N)(=O)=[OH+]: O | 196.9

**C=CCS(N)(=O)=O**

- C=CCS(N)(=O)=[OH+]: O | 191.8

**CC#CCS(N)(=O)=O**

- CC#CCS(N)(=O)=[OH+]: O | 192.2

**CC(=O)CS(N)(=O)=O**

- CC(=[OH+])CS(N)(=O)=O: O | 197.3
- CC(=O)CS(N)(=O)=[OH+]: O | 196.3

**CCCS(N)(=O)=O**

- CCCS(N)(=O)=[OH+]: O | 190.5

**CCS(N)(=O)=O**

- CCS(N)(=O)=[OH+]: O | 189.3

**CN(C)CS(N)(=O)=O**

- C[NH+](C)CS(N)(=O)=O: N | 221.3

**COCS(N)(=O)=O**

- COCS(N)(=O)=[OH+]: O | 190.3
- C[OH+]CS(N)(=O)=O: O | 186.5

**NCCS(N)(=O)=O**

- NS(=O)(=O)CC[NH3+]: N | 221.0